**Geometry of CC(=O)NCC(=O)c1nncnc1Cl, C7H7ClN4O2, calculated (isolated molecules, Å, at the energy minimum)**

Rotational constants (GHz): 0.797, 0.565, 0.487

21
CC(=O)NCC(=O)c1nncnc1Cl
H -0.86 2.93 0.81
Cl 1.71 -2.67 1.21
C 2.90 -0.06 -1.30
H 3.85 0.38 -1.58
N -1.66 0.66 -0.02
N 2.93 -0.98 -0.33
C -1.95 -0.67 -0.51
O -0.67 -0.19 1.81
H -2.27 -0.59 -1.55
C 0.59 -1.07 -0.69
C 1.76 -1.50 -0.03
C -0.99 0.79 1.16
C -0.78 -1.64 -0.46
H 0.36 2.24 1.91
N 1.84 0.39 -1.95
H -1.72 1.44 -0.64
O -0.96 -2.82 -0.34
H -2.75 -1.14 0.07
H -1.30 2.44 2.45
C -0.68 2.20 1.59
N 0.66 -0.14 -1.62